Calculated forces (eV/Å, ±0.009) and positions (Å), a distorted molecule. Atoms in the order of the SMILES, hydrogens last

C=C[C@@H](OC/C=C/CC#N)OC(F)(F)F:

Energy above the relaxed shape: 1.911 eV

atom Fx Fy Fz x y z
C1 1.502 -2.860 2.714 0.048 -3.202 2.090
C2 -1.994 4.500 -2.414 -0.461 -2.485 1.156
C3 3.365 -5.073 -0.063 -0.197 -0.889 1.000
O4 -3.597 -0.766 0.745 -1.300 -0.230 1.052
C5 1.530 4.100 2.410 -1.262 1.033 0.577
C6 -4.567 -2.866 -2.528 -1.069 1.172 -0.847
C7 1.438 0.389 -1.630 -0.121 1.797 -1.439
C8 -2.199 1.232 -3.529 0.156 1.928 -2.872
C9 1.231 1.024 1.950 -0.870 1.261 -3.756
N10 -1.093 -0.746 -0.988 -1.713 0.718 -4.305
O11 1.366 1.125 -2.307 0.659 -0.513 2.142
C12 -2.159 -3.188 -0.571 1.957 -0.162 1.752
F13 -0.212 0.234 0.166 2.073 0.798 0.851
F14 1.521 0.462 0.772 2.535 0.150 2.849
F15 -0.350 1.698 1.018 2.549 -1.289 1.152
H16 0.711 1.518 0.349 -0.270 -4.295 2.102
H17 -1.303 -0.740 -1.398 0.792 -2.808 2.868
H18 0.856 -0.177 0.590 -1.261 -2.783 0.443
H19 0.100 0.467 1.001 0.322 -0.808 0.007
H20 -1.201 -0.794 -0.992 -0.405 1.607 1.136
H21 -0.092 -0.322 -0.379 -2.150 1.555 0.950
H22 1.794 0.991 1.776 -1.892 0.662 -1.560
H23 1.932 1.219 1.643 0.598 2.242 -0.869
H24 1.089 -0.081 0.726 1.045 1.516 -3.308
H25 0.331 -1.343 0.938 0.106 3.014 -3.257